**Bond dissociation enthalpies, calculated (isolated molecules, 298.15 K, from a machine-learned potential, ±0.5 kcal/mol)**

**C=CC1CC(Cl)CO1**

bond  radicals formed                         bond dissociation enthalpy (kcal/mol)
C-H   C=C[C]1CC(Cl)CO1 + hydrogen atom, [H]   79.1
C-Cl  C=CC1C[CH]CO1 + chlorine atom, [Cl]     83.1
C-H   C=CC1CC(Cl)[CH]O1 + hydrogen atom, [H]  90.4
C-C   vinyl radical, [CH]=C + ClC1C[CH]OC1    96.4
C-H   C=CC1C[C](Cl)CO1 + hydrogen atom, [H]   96.8
C-H   C=CC1[CH]C(Cl)CO1 + hydrogen atom, [H]  98.0
C-H   C=[C]C1CC(Cl)CO1 + hydrogen atom, [H]   109.3
C-H   [CH]=CC1CC(Cl)CO1 + hydrogen atom, [H]  111.6

**C=CC1CC(F)CO1**

bond  radicals formed                        bond dissociation enthalpy (kcal/mol)
C-H   C=C[C]1CC(F)CO1 + hydrogen atom, [H]   79.2
C-H   C=CC1CC(F)[CH]O1 + hydrogen atom, [H]  92.3
C-C   vinyl radical, [CH]=C + FC1C[CH]OC1    96.8
C-H   C=CC1[CH]C(F)CO1 + hydrogen atom, [H]  100.1
C-H   C=CC1C[C](F)CO1 + hydrogen atom, [H]   101.0
C-H   C=[C]C1CC(F)CO1 + hydrogen atom, [H]   109.7
C-H   [CH]=CC1CC(F)CO1 + hydrogen atom, [H]  111.6
C-F   C=CC1C[CH]CO1 + fluorine atom, [F]     113.1

**C=CC1CC(S(C)(=O)=O)CO1**

bond  radicals formed                                  bond dissociation enthalpy (kcal/mol)
C-S   C=CC1C[CH]CO1 + C[S](=O)=O                       70.8
C-S   C=CC1CC([S](=O)=O)CO1 + methyl radical, [CH3]    72.2
C-H   C=C[C]1CC(S(C)(=O)=O)CO1 + hydrogen atom, [H]    78.8
C-H   C=CC1CC(S(C)(=O)=O)[CH]O1 + hydrogen atom, [H]   93.4
C-C   vinyl radical, [CH]=C + CS(=O)(=O)C1C[CH]OC1     96.6
C-H   C=CC1[CH]C(S(C)(=O)=O)CO1 + hydrogen atom, [H]   97.5
C-H   C=CC1C[C](S(C)(=O)=O)CO1 + hydrogen atom, [H]    98.6
C-H   [CH2]S(=O)(=O)C1COC(C=C)C1 + hydrogen atom, [H]  104.1
C-H   C=[C]C1CC(S(C)(=O)=O)CO1 + hydrogen atom, [H]    109.6
C-H   [CH]=CC1CC(S(C)(=O)=O)CO1 + hydrogen atom, [H]   111.8